Conformers (calculated, isolated molecules, atoms numbered as in the SMILES, hydrogens last, machine-learned potential, ±0.1 kcal/mol):

C#CCC/N=C(\Cc1ccc(Cl)cc1)OC

| conformer | shape | energy above the lowest (kcal/mol) |
| --- | --- | --- |
| 1 | C2-C3-C4-N5 180°; C3-C4-N5-C6 -104°; N5-C6-C7-C8 73°; C6-C7-C8-C9 -121°; N5-C6-O15-C16 0° | 0.00 |
| 2 | C2-C3-C4-N5 67°; C3-C4-N5-C6 -125°; N5-C6-C7-C8 86°; C6-C7-C8-C9 -123°; N5-C6-O15-C16 -3° | 0.11 |
| 3 | C2-C3-C4-N5 -68°; C3-C4-N5-C6 109°; N5-C6-C7-C8 84°; C6-C7-C8-C9 -121°; N5-C6-O15-C16 -1° | 0.27 |
| 4 | C2-C3-C4-N5 -180°; C3-C4-N5-C6 174°; N5-C6-C7-C8 86°; C6-C7-C8-C9 -112°; N5-C6-O15-C16 -2° | 0.81 |
| 5 | C2-C3-C4-N5 -179°; C3-C4-N5-C6 -162°; N5-C6-C7-C8 -77°; C6-C7-C8-C9 117°; N5-C6-O15-C16 0° | 0.82 |

NS(=O)(=O)[C@H](C(=O)c1ccncn1)C(=O)[C@@H]1CCCCS1

| conformer | shape | energy above the lowest (kcal/mol) |
| --- | --- | --- |
| 1 | H22-N1-S2-O3 -42°; N1-S2-C5-C6 69°; S2-C5-C6-O7 -40°; C5-C6-C8-C9 179°; S2-C5-C14-O15 132°; C14 on C16 equatorial | 0.00 |
| 2 | H22-N1-S2-O3 26°; N1-S2-C5-C6 70°; S2-C5-C6-O7 -46°; C5-C6-C8-C9 180°; S2-C5-C14-O15 -86°; C14 on C16 axial | 0.31 |
| 3 | H22-N1-S2-O3 33°; N1-S2-C5-C6 68°; S2-C5-C6-O7 -29°; C5-C6-C8-C9 174°; S2-C5-C14-O15 123°; C14 on C16 axial | 1.45 |
| 4 | H22-N1-S2-O3 -105°; N1-S2-C5-C6 -167°; S2-C5-C6-O7 -84°; C5-C6-C8-C9 -169°; S2-C5-C14-O15 -26°; C14 on C16 equatorial | 1.92 |
| 5 | H22-N1-S2-O3 13°; N1-S2-C5-C6 69°; S2-C5-C6-O7 -24°; C5-C6-C8-C9 177°; S2-C5-C14-O15 118°; C14 on C16 equatorial | 2.32 |